Bond dissociation enthalpies, computed (gas phase, 298.15 K, from a machine-learned potential, ±3 kJ/mol):

**COCC#CCS**

bond: radicals formed, bond dissociation enthalpy (kJ/mol)
- C-S: [CH2]C#CCOC + [SH], 258
- C-O: C[O] + [CH2]C#CCS, 301
- C-H: COCC#C[CH]S + [H], 351
- C-O: [CH3] + [O]CC#CCS, 355
- C-H: CO[CH]C#CCS + [H], 355
- S-H: COCC#CC[S] + [H], 366
- C-H: [CH2]OCC#CCS + [H], 406
- C-C: [C]#CCOC + [CH2]S, 487
- C-C: [CH2]OC + [C]#CCS, 500

**CC(=O)Oc1ccc2cccc(S(C)(=O)=O)c2c1**

- C-S: CC(=O)Oc1ccc2cccc([S](=O)=O)c2c1 + [CH3], 306
- C-O: C[C]=O + CS(=O)(=O)c1cccc2ccc([O])cc12, 321
- C-S: CC(=O)Oc1ccc2ccc[c]c2c1 + C[S](=O)=O, 349
- C-C: [CH3] + CS(=O)(=O)c1cccc2ccc(O[C]=O)cc12, 397
- C-H: [CH2]C(=O)Oc1ccc2cccc(S(C)(=O)=O)c2c1 + [H], 412
- C-O: CC([O])=O + CS(=O)(=O)c1cccc2cc[c]cc12, 424
- C-H: [CH2]S(=O)(=O)c1cccc2ccc(OC(C)=O)cc12 + [H], 436
- C-H: CC(=O)Oc1[c]c2c(S(C)(=O)=O)cccc2cc1 + [H], 474
- C-H: CC(=O)Oc1ccc2[c]ccc(S(C)(=O)=O)c2c1 + [H], 474
- C-H: CC(=O)Oc1ccc2c[c]cc(S(C)(=O)=O)c2c1 + [H], 475
- C-H: CC(=O)Oc1c[c]c2cccc(S(C)(=O)=O)c2c1 + [H], 475
- C-H: CC(=O)Oc1ccc2cc[c]c(S(C)(=O)=O)c2c1 + [H], 481
- C-H: CC(=O)Oc1[c]cc2cccc(S(C)(=O)=O)c2c1 + [H], 481

**NCCNS(=O)(=O)c1ccccc1**

- N-S: [NH]CCN + O=[S](=O)c1ccccc1, 316
- C-C: [CH2]N + [CH2]NS(=O)(=O)c1ccccc1, 337
- C-S: NCCN[S](=O)=O + [c]1ccccc1, 355
- C-N: [NH2] + [CH2]CNS(=O)(=O)c1ccccc1, 370
- C-H: N[CH]CNS(=O)(=O)c1ccccc1 + [H], 385
- C-N: [CH2]CN + [NH]S(=O)(=O)c1ccccc1, 387
- C-H: NC[CH]NS(=O)(=O)c1ccccc1 + [H], 396
- N-H: [NH]CCNS(=O)(=O)c1ccccc1 + [H], 420
- N-H: NCC[N]S(=O)(=O)c1ccccc1 + [H], 428
- C-H: NCCNS(=O)(=O)c1cc[c]cc1 + [H], 473
- C-H: NCCNS(=O)(=O)c1c[c]ccc1 + [H], 473
- C-H: NCCNS(=O)(=O)c1[c]cccc1 + [H], 478

**FC(F)(F)OC1CCC(c2ccc(Cl)cc2)C1**

- C-H: FC(F)(F)OC1CC[C](c2ccc(Cl)cc2)C1 + [H], 351
- C-H: FC(F)(F)OC1C[CH]C(c2ccc(Cl)cc2)C1 + [H], 407
- C-Cl: FC(F)(F)OC1CCC(c2cc[c]cc2)C1 + [Cl], 407
- C-H: FC(F)(F)OC1[CH]C(c2ccc(Cl)cc2)CC1 + [H], 407
- C-O: [O]C(F)(F)F + Clc1ccc(C2C[CH]CC2)cc1, 411
- C-H: FC(F)(F)O[C]1CCC(c2ccc(Cl)cc2)C1 + [H], 411
- C-H: FC(F)(F)OC1[CH]CC(c2ccc(Cl)cc2)C1 + [H], 412
- C-C: FC(F)(F)OC1C[CH]CC1 + Clc1cc[c]cc1, 421
- C-O: F[C](F)F + [O]C1CCC(c2ccc(Cl)cc2)C1, 438
- C-H: FC(F)(F)OC1CCC(c2[c]cc(Cl)cc2)C1 + [H], 472
- C-H: FC(F)(F)OC1CCC(c2c[c]c(Cl)cc2)C1 + [H], 479
- C-F: [F] + F[C](F)OC1CCC(c2ccc(Cl)cc2)C1, 536